**Effects of one substituent (computed, gas phase, 298.15 K, ±0.02 eV)**

Bond dissociation enthalpy

| substituent | molecule | product | bond dissociation enthalpy (eV) |
| --- | --- | --- | --- |
| methylsulfonyl | CSCSCS(C)(=O)=O | CSCS[CH]S(C)(=O)=O + [H] | 4.161 |
| tert-butyl | CSCSCC(C)(C)C | CSCS[CH]C(C)(C)C + [H] | 4.072 |
| bromo | CSCSCBr | CSCS[CH]Br + [H] | 4.107 |
| benzyl | CSCSCCc1ccccc1 | CSCS[CH]Cc1ccccc1 + [H] | 4.088 |
| cyclopropyl | CSCSCC1CC1 | CSCS[CH]C1CC1 + [H] | 4.114 |
| isopropyl | CSCSCC(C)C | CSCS[CH]C(C)C + [H] | 4.082 |
| hydroxy | CSCSCO | CSCS[CH]O + [H] | 3.964 |
| fluoro | CSCSCF | CSCS[CH]F + [H] | 4.244 |
| methyl | CCSCSC | C[CH]SCSC + [H] | 4.060 |
| phenyl | CSCSCc1ccccc1 | CSCS[CH]c1ccccc1 + [H] | 3.704 |
| amino | CSCSCN | CSCS[CH]N + [H] | 3.909 |
| chloro | CSCSCCl | CSCS[CH]Cl + [H] | 4.117 |

| substituent | molecule | product | bond dissociation enthalpy (eV) |
| --- | --- | --- | --- |
| amino | NCOC(=O)CN[N+](=O)[O-] | NCOC(=O)[CH]N[N+](=O)[O-] + [H] | 3.761 |
| carboxy | O=C(O)COC(=O)CN[N+](=O)[O-] | O=C(O)COC(=O)[CH]N[N+](=O)[O-] + [H] | 3.789 |
| trifluoromethyl | O=C(CN[N+](=O)[O-])OCC(F)(F)F | O=C([CH]N[N+](=O)[O-])OCC(F)(F)F + [H] | 3.764 |
| H | COC(=O)CN[N+](=O)[O-] | COC(=O)[CH]N[N+](=O)[O-] + [H] | 3.762 |
| phenyl | O=C(CN[N+](=O)[O-])OCc1ccccc1 | O=C([CH]N[N+](=O)[O-])OCc1ccccc1 + [H] | 3.769 |
| fluoro | O=C(CN[N+](=O)[O-])OCF | O=C([CH]N[N+](=O)[O-])OCF + [H] | 3.759 |
| acetoxy | CC(=O)OCOC(=O)CN[N+](=O)[O-] | CC(=O)OCOC(=O)[CH]N[N+](=O)[O-] + [H] | 3.763 |
| methylthio | CSCOC(=O)CN[N+](=O)[O-] | CSCOC(=O)[CH]N[N+](=O)[O-] + [H] | 3.764 |

Deprotonation enthalpy

| substituent | molecule | product | deprotonation enthalpy (eV) |
| --- | --- | --- | --- |
| fluoro | O=C(CF)NC[N+](=O)[O-] | O=C(CF)[N-]C[N+](=O)[O-] | 14.794 |
| hydroxy | O=C(CO)NC[N+](=O)[O-] | O=C(CO)[N-]C[N+](=O)[O-] | 14.534 |
| vinyl | C=CCC(=O)NC[N+](=O)[O-] | C=CCC(=O)[N-]C[N+](=O)[O-] | 14.847 |
| acetamido | CC(=O)NCC(=O)NC[N+](=O)[O-] | CC(=O)NCC(=O)[N-]C[N+](=O)[O-] | 14.643 |
| carbamoyl | NC(=O)CC(=O)NC[N+](=O)[O-] | NC(=O)CC(=O)[N-]C[N+](=O)[O-] | 14.477 |
| methylsulfonyl | CS(=O)(=O)CC(=O)NC[N+](=O)[O-] | CS(=O)(=O)CC(=O)[N-]C[N+](=O)[O-] | 14.456 |
| methylperoxy | COOCC(=O)NC[N+](=O)[O-] | COOCC(=O)[N-]C[N+](=O)[O-] | 14.773 |
| nitro | O=C(C[N+](=O)[O-])NC[N+](=O)[O-] | O=C(C[N+](=O)[O-])[N-]C[N+](=O)[O-] | 14.324 |
| tert-butyl | CC(C)(C)CC(=O)NC[N+](=O)[O-] | CC(C)(C)CC(=O)[N-]C[N+](=O)[O-] | 14.847 |
| carboxy | O=C(O)CC(=O)NC[N+](=O)[O-] | O=C(O)CC(=O)[N-]C[N+](=O)[O-] | 14.173 |
| formyl | O=CCC(=O)NC[N+](=O)[O-] | O=CCC(=O)[N-]C[N+](=O)[O-] | 14.597 |
| methylthio | CSCC(=O)NC[N+](=O)[O-] | CSCC(=O)[N-]C[N+](=O)[O-] | 14.863 |